Calculated heats of reaction (gas phase, 298.15 K, ±1.7 to 4 kJ/mol):

reaction                                                                                                           ΔH (kJ/mol)  Gibbs energy of reaction (kJ/mol)
CC(=O)Nc1cccc2cc(CO)[nH]c12 + O (water) → CC(=O)O (acetic acid) + Nc1cccc2cc(CO)[nH]c12                            18           10
CC(=O)Nc1cccc2cc(CO)[nH]c12 + C (methane) → CC(=O)Nc1cccc2cc(C)[nH]c12 + CO (methanol)                             18           9
CC(=O)Nc1cccc2cc(CO)[nH]c12 + ClCl (chlorine) → CC(=O)Nc1cc(Cl)cc2cc(CO)[nH]c12 + Cl (hydrogen chloride)           -123         -121
CC(=O)Nc1cccc2cc(CO)[nH]c12 + ClCl (chlorine) → O=C(CCl)Nc1cccc2cc(CO)[nH]c12 + Cl (hydrogen chloride)             -113         -107
CC(=O)Nc1cccc2cc(CO)[nH]c12 + O[N+](=O)[O-] (nitric acid) → CC(=O)Nc1ccc([N+](=O)[O-])c2cc(CO)[nH]c12 + O (water)  -132         -126
CC(=O)Nc1cccc2cc(CO)[nH]c12 → CC(=O)Nc1cccc2cc(C=O)[nH]c12 + [H][H] (hydrogen)                                     56           21
CC(=O)Nc1cccc2cc(CO)[nH]c12 + ClCl (chlorine) → CC(=O)Nc1cccc2cc(C(O)Cl)[nH]c12 + Cl (hydrogen chloride)           -134         -130
CC(=O)Nc1cccc2cc(CO)[nH]c12 + ClCl (chlorine) → CC(=O)Nc1cccc2c(Cl)c(CO)[nH]c12 + Cl (hydrogen chloride)           -117         -116
NCS + ClCl (chlorine) → NC(S)Cl + Cl (hydrogen chloride)                                                           -129         -126
Nc1cc(C(=O)O)[nH]n1 + CO (methanol) → COC(=O)c1cc(N)n[nH]1 + O (water)                                             -21          -17
Nc1cc(C(=O)O)[nH]n1 + CN (methylamine) → CNC(=O)c1cc(N)n[nH]1 + O (water)                                          -31          -31
Nc1cc(C(=O)O)[nH]n1 + C (methane) → Cc1cc(N)n[nH]1 + O=CO (formic acid)                                            39           27
Nc1cc(C(=O)O)[nH]n1 + O[N+](=O)[O-] (nitric acid) → Nc1n[nH]c(C(=O)O)c1[N+](=O)[O-] + O (water)                    -126         -115
Nc1cc(C(=O)O)[nH]n1 → Nc1cc[nH]n1 + O=C=O (carbon dioxide)                                                         -15          -59
Nc1cc(C(=O)O)[nH]n1 + ClCl (chlorine) → Nc1n[nH]c(C(=O)O)c1Cl + Cl (hydrogen chloride)                             -106         -104